## Geometry, calculated (isolated molecules, Å, at the energy minimum)

24
C9H11NO2S
H 2.8512 1.4474 -1.7196
C -2.9361 -0.5122 0.5434
C -0.3373 -0.5302 0.5075
H 1.1490 -3.5056 1.1929
O 0.2907 2.5769 0.3970
H 3.0677 -2.2728 0.1940
C 2.4511 2.1202 -0.9705
C 1.0264 -2.4894 0.8482
H -1.5783 1.0942 1.2229
H 3.0162 2.0632 -0.0466
N 2.0009 -0.5462 -0.1399
S 0.7624 1.7258 -0.6583
H -3.7294 -0.1441 1.1752
C -1.6208 0.2126 0.5998
H -2.9783 1.2813 -0.7889
H -2.1630 -0.1772 -1.5092
H -2.9251 -1.5835 0.4081
C -2.4978 0.3313 -0.6183
H -1.0484 -2.3424 1.3931
C 2.0975 -1.8065 0.2955
C -0.1975 -1.8400 0.9549
C 0.8220 0.0493 -0.0290
H 2.4101 3.1430 -1.3401
O 0.0670 1.7051 -1.9123

Structure: CS(=O)(=O)c1ncccc1C1CC1